Geometry (computed, isolated molecules, Å, at the energy minimum):

40
C13H16N8OS2
N 0.52 1.52 -2.24
N 0.82 -0.63 -1.48
N 1.85 -0.31 2.33
S 3.77 1.61 1.85
C -0.79 1.47 -1.90
C 0.14 -2.97 -0.38
C -1.64 0.32 1.61
C -1.35 0.38 -1.27
H -2.42 2.51 -2.85
N 3.95 -0.56 -0.59
C -0.28 0.68 1.58
H -3.31 1.20 -1.25
H 0.53 -3.31 -1.34
C -2.74 0.49 -0.66
N -4.09 -1.76 -0.79
O 3.81 -1.81 1.30
N -1.96 -0.77 2.30
C 0.49 -0.25 2.24
H -1.93 3.21 -1.31
H -1.76 -2.04 -0.24
C -1.56 2.72 -2.22
C -0.48 -0.72 -1.10
C -2.69 1.02 0.80
H 0.10 1.56 1.07
H 4.45 -1.30 -1.05
S -0.57 -1.43 2.91
H 2.27 -1.16 2.69
C -3.50 -0.77 -0.74
H -3.67 0.89 1.26
H 1.99 0.69 0.52
H -0.90 3.41 -2.74
H -0.38 -3.79 0.11
H -2.46 2.08 0.75
H 0.97 -2.66 0.25
N 1.28 0.49 -1.99
H 3.42 0.07 -1.18
C 2.64 0.28 1.28
N -0.82 -1.90 -0.56
H 2.79 2.35 2.37
C 3.52 -0.82 0.66

Structure: CNc1nnnc(C)c1[C@@H](C#N)Cc1cc(N[C@@H](S)C(N)=O)sn1

40
C13H16N8OS2
H 0.74 2.10 -0.79
S 0.70 -2.03 1.20
C 0.04 1.52 -0.19
H -3.23 1.64 3.46
N -3.95 2.96 1.20
C -2.33 2.38 -0.47
C -1.97 4.11 -2.31
C -1.31 1.36 -0.93
H -2.19 5.17 -2.37
C -1.10 1.28 -2.38
H 2.20 -4.18 -0.21
C 1.89 -0.30 -0.21
C -2.63 3.58 -1.07
H -4.51 0.76 2.62
N -2.76 1.03 1.49
N 4.50 -5.69 -0.39
N -4.23 4.06 0.53
H 4.09 -6.18 0.38
C 4.30 -4.37 -0.54
N 3.20 -2.37 0.13
H -3.07 -0.11 3.18
H -2.35 3.62 -3.20
H 5.29 -6.10 -0.87
N -3.58 4.40 -0.56
C 2.09 -1.57 0.29
H -0.14 2.07 0.73
S 3.00 -4.39 1.96
C -3.00 2.12 0.74
N -0.12 -0.63 0.90
O 4.95 -3.66 -1.29
H -1.71 0.38 -0.66
C 0.63 0.18 0.17
N -0.90 1.18 -3.51
H 2.60 0.23 -0.83
C 3.11 -3.79 0.24
H 4.17 -3.86 2.36
C -3.43 0.82 2.76
H 3.87 -2.09 -0.57
H -0.89 3.96 -2.29
H -1.96 0.44 1.30

Structure: CNc1nnnc(C)c1[C@@H](C#N)Cc1cc(N[C@H](S)C(N)=O)sn1

32
C8H18N5P
H -1.23 2.11 1.43
N -0.41 -2.34 0.75
H -3.12 2.47 -0.13
H 4.23 0.16 2.27
H -1.37 0.03 -2.33
P 0.61 -0.70 -1.24
C 1.47 -1.37 1.33
H -0.85 3.34 -0.76
N 1.04 -2.05 2.38
H 0.16 1.13 0.98
N 0.60 -1.52 0.30
H -0.45 -2.75 -2.03
H 0.42 2.23 -1.29
N 2.62 -0.66 1.26
H -1.00 2.49 -2.30
C 3.29 -0.33 2.51
H -3.25 1.54 -1.62
C 0.41 -2.15 -2.33
H 2.69 0.32 3.15
C -0.66 2.39 -1.27
C -1.38 1.26 -0.55
C -2.89 1.52 -0.59
H 1.31 -2.76 -2.28
H 3.50 -1.25 3.06
C -1.12 -0.08 -1.27
H 0.28 -1.80 -3.35
C -0.92 1.20 0.91
H -1.36 0.34 1.43
H -3.43 0.74 -0.05
N -0.12 -2.64 1.96
H -1.76 -0.86 -0.86
H 2.66 0.02 0.52

Structure: CNc1nnnn1[P@@](C)CC(C)(C)C

40
C12H17F3N4O3S
H -0.09 -2.49 2.19
O -1.72 -0.62 2.81
H -1.61 -2.49 -1.74
C -1.50 0.50 2.45
H -0.16 -0.48 -1.56
C 0.54 1.81 2.08
H 1.43 2.03 1.48
H -2.88 2.12 -0.57
H 1.78 0.57 -0.28
H 1.28 -2.69 1.08
H -2.01 1.38 2.88
O 0.37 -0.23 1.01
C 0.97 2.21 -1.06
C -0.45 -3.87 0.58
C -2.44 1.26 -0.09
H -3.02 0.96 0.78
H -0.13 -4.75 1.14
F -0.10 2.96 2.39
H -0.25 -2.58 -2.85
C 0.19 -2.61 1.14
N 0.00 3.84 -2.13
O -0.95 3.27 -1.26
C -0.33 2.26 -0.63
H -1.34 -1.28 0.46
C 3.13 1.33 -1.67
F -2.52 0.21 -1.01
N 1.09 3.23 -1.98
N -1.10 1.54 0.29
C -0.44 0.85 1.38
C -0.53 -2.58 -1.80
H 2.78 0.90 -2.62
H -1.54 -3.81 0.67
F 0.93 1.24 3.25
H 3.55 2.31 -1.88
H 1.22 -1.51 -1.16
N 2.06 1.46 -0.68
S -0.01 -4.18 -1.14
C -0.26 -1.38 0.39
C 0.14 -1.41 -1.08
H 3.90 0.69 -1.25

Structure: CNc1nnoc1N(CF)[C@@](C=O)(OC1CCSCC1)C(F)F

40
C13H20N4O2Si
N 2.54 0.33 4.33
C -1.26 -0.89 3.50
Si -1.36 1.31 -1.53
C 2.07 0.05 2.21
H -2.87 -0.49 -0.74
H 1.52 1.07 -2.75
O 3.02 0.53 3.01
H -3.55 2.44 -1.34
C -1.87 -0.15 -0.47
N 1.41 -0.23 4.26
H -0.37 -0.94 1.64
H 0.76 -3.27 -2.58
N 1.14 -1.30 -2.16
H -1.20 -1.01 -0.58
C 1.56 1.05 -1.66
H -2.46 0.57 -3.61
C 1.81 -2.12 0.42
H 0.48 1.92 0.01
H 2.50 1.49 -1.34
H -1.02 -1.26 4.49
C 1.52 -0.40 -1.26
C 1.04 -0.43 2.96
C 0.39 1.87 -1.08
C 1.86 -0.79 0.04
H -0.79 0.02 -3.56
N -0.13 -1.10 2.61
H -1.54 0.17 3.60
H 2.07 -2.43 1.42
C 1.08 -2.58 -1.81
C -2.52 2.72 -1.15
H -2.11 -1.45 3.11
O 2.29 0.22 0.89
H -1.91 0.14 0.58
H -2.29 3.59 -1.77
C 1.40 -3.04 -0.54
H -2.44 3.03 -0.11
H -1.15 1.70 -3.96
H 0.49 2.90 -1.43
H 1.33 -4.09 -0.30
C -1.45 0.86 -3.34

Structure: CNc1nnoc1Oc1cccnc1CC[Si](C)(C)C

18
C5H6ClN3O2S
N -3.04 -0.64 0.25
H 0.66 0.23 -1.59
C -0.85 0.21 -3.10
H -1.52 -0.60 -3.37
C -1.07 -0.22 -0.71
C 2.11 0.04 2.91
C -0.66 -0.29 0.62
H -1.42 1.15 -3.16
N -2.42 -0.42 -0.87
S -2.03 -0.61 1.57
H -0.04 0.25 -3.82
O 1.63 0.17 0.32
O 0.83 -0.22 2.40
Cl 2.36 1.78 3.19
H 2.17 -0.46 3.87
N -0.30 -0.01 -1.79
H 2.88 -0.29 2.22
C 0.70 -0.08 1.05

Structure: CNc1nnsc1C(=O)OCCl